# Calculated geometry of ON[C@H]1C[C@H](N[C@]23CCS[C@H]2C3)SS1, C8H14N2OS3 (isolated molecules, Å, at the energy minimum)

28
ON[C@H]1C[C@H](N[C@]23CCS[C@H]2C3)SS1
O -0.6793 3.0408 -4.2150
N -0.9354 3.0217 -2.8064
C -0.0304 2.0730 -2.1998
C -0.3210 2.0439 -0.6865
C -0.5474 0.6341 -0.1341
N 0.6854 -0.0086 0.2060
C 0.6273 -1.1046 1.1313
C -0.2151 -2.3368 0.8506
C -0.3471 -3.1281 2.1487
S -0.4528 -1.9072 3.4959
C 0.5813 -0.7646 2.5968
C 1.8577 -1.2739 1.9834
S -1.5633 -0.1816 -1.4634
S -0.1620 0.3579 -2.8647
H -0.5285 3.9733 -4.3855
H -1.8758 2.6387 -2.7287
H 0.9855 2.3869 -2.4283
H -1.2263 2.6274 -0.5178
H 0.4930 2.5174 -0.1403
H -1.1833 0.6648 0.7518
H 1.2119 -0.2417 -0.6292
H 0.2138 -2.9518 0.0572
H -1.2023 -2.0158 0.5202
H -1.2450 -3.7402 2.1711
H 0.5118 -3.7746 2.3142
H 0.5193 0.2671 2.9075
H 2.6404 -0.5475 1.8245
H 2.1879 -2.2701 2.2405

Rotational constants (GHz): 1.391, 0.229, 0.221